## Calculated bonds broken and formed (isolated molecules, 298.15 K, bond dissociation enthalpies in kJ/mol, machine-learned potential, ±2 kJ/mol)

C#CCC(=O)C=CC=C + CCl -> C#CCC(=O)C(C)=CC=C + Cl
Broken: C-H in C#CCC(=O)C=CC=C 463.6, C-Cl in CCl 349.7
Formed: C-C in C#CCC(=O)C(C)=CC=C 423.6, H-Cl in Cl 431.1
ΔH = 813.3 - 854.7 = -41.4 kJ/mol